Computed geometry (gas phase, Å, at the energy minimum):

29
C8H9N7O4S
C 1.23 0.69 1.05
H -2.97 3.18 -1.78
H 2.94 2.69 2.52
S -2.24 -2.36 0.83
O -1.06 2.02 -0.49
N -0.65 -2.04 0.62
C -1.81 -0.14 0.10
N 2.26 2.03 2.20
O 0.89 -1.51 -2.54
O -3.27 1.60 -0.46
C -1.99 1.27 -0.31
N 1.90 -3.33 -1.62
H 2.80 -0.74 -0.59
C -3.48 2.97 -0.84
N 1.24 1.66 2.95
H 2.35 -3.70 -0.81
H -4.55 3.07 -0.95
O 2.15 -2.10 0.74
N -2.84 -0.92 0.41
C 1.48 -2.04 -1.62
C 1.87 -1.27 -0.36
N 2.31 1.46 1.01
H 1.30 -2.45 1.04
H 0.72 0.42 -0.97
N 0.57 0.79 2.23
C 0.81 -0.19 -0.07
C -0.54 -0.79 0.21
H -3.10 3.64 -0.07
H 1.71 -3.90 -2.43
SMILES: COC(=O)c1nsnc1[C@@H](c1nn[nH]n1)[C@@H](O)C(N)=O

29
C8H9N7O4S
N -2.70 -3.24 -0.23
H 3.32 3.54 -0.16
N -2.27 -2.08 0.21
C 2.35 1.13 0.12
N -3.42 1.41 -0.26
C 0.79 -0.83 0.75
H -4.18 1.61 -0.88
H 0.09 -0.25 -1.18
N 2.78 -0.52 1.88
C -0.32 -0.57 -0.23
O -2.09 0.71 -1.97
H -1.89 -4.48 -1.62
O 3.59 1.55 0.36
C 1.99 -0.06 0.92
O 1.60 1.65 -0.67
C 3.98 2.71 -0.39
H 5.00 2.92 -0.08
H -2.21 -0.51 1.52
O -1.76 0.34 1.56
H -0.60 1.46 0.35
C -1.22 0.57 0.27
N -1.80 -3.62 -1.11
C -1.12 -1.81 -0.45
H 3.93 2.50 -1.45
C -2.29 0.88 -0.78
S 2.06 -1.82 2.51
N 0.73 -1.85 1.59
H -3.54 1.43 0.73
N -0.80 -2.77 -1.30
SMILES: COC(=O)c1nsnc1[C@@H](c1nn[nH]n1)[C@H](O)C(N)=O

46
C15H22N4O4S
C 0.67 -0.63 0.13
H -1.57 1.58 4.37
C -0.58 3.32 3.59
C -0.80 3.39 1.10
H 2.58 -0.43 -0.83
C -0.32 -3.16 -6.81
H 1.09 1.60 3.35
H -0.31 3.61 0.16
C 0.53 -2.70 -4.70
C -0.94 1.84 3.51
N 1.19 -1.06 -2.24
H -0.39 -4.03 -7.45
N 1.70 -4.42 -3.40
C -1.78 1.60 2.26
C 1.25 -3.18 -3.51
H 0.25 -2.37 -7.29
H -1.30 -2.79 -6.54
H -2.33 -0.04 1.03
N 2.19 -3.01 -1.41
H 0.19 4.87 2.30
C 1.00 0.21 1.34
C -2.14 0.13 2.09
N 0.29 1.03 3.57
H 1.05 3.34 2.16
H -2.70 2.20 2.35
H -1.49 3.89 3.78
C 1.53 -2.35 -2.36
O -1.08 2.00 1.09
C 1.53 -0.28 -1.07
O 0.37 -3.62 -5.64
H -1.26 -1.10 3.64
H 1.03 -0.86 3.11
S 2.43 -4.53 -1.96
H -0.39 -0.49 -0.10
H -1.75 3.94 1.13
C 0.06 3.79 2.29
O 1.85 1.07 1.29
O 0.12 -1.55 -4.79
C -1.03 -0.80 2.62
H -3.06 -0.08 2.63
C 0.33 -0.13 2.68
H 1.40 0.77 -1.32
H 0.68 -0.66 -3.02
H 0.09 3.49 4.44
H 0.80 -1.69 0.39
H -0.98 -1.71 2.02
SMILES: COC(=O)c1nsnc1NCCC(=O)[C@@H]1CC[C@@H]2OCCC[C@@H]2N1